## Bond dissociation enthalpies (calculated, gas phase, 298.15 K, machine-learned potential, ±0.018 eV)

### O=C(O)CC=NO

bond	radicals formed	bond dissociation enthalpy (eV)
N-O	[N]=CCC(=O)O + hydroxyl radical, [OH]	2.737
C-C	O=[C]O + [CH2]C=NO	3.379
C-H	O=C(O)[CH]C=NO + hydrogen atom, [H]	3.655
O-H	[O]N=CCC(=O)O + hydrogen atom, [H]	3.690
C-C	[CH2]C(=O)O + [CH]=NO	4.029
C-H	O=C(O)C[C]=NO + hydrogen atom, [H]	4.643
C-O	O=[C]CC=NO + hydroxyl radical, [OH]	4.775
O-H	[O]C(=O)CC=NO + hydrogen atom, [H]	4.808

### OC=NO

bond	radicals formed	bond dissociation enthalpy (eV)
N-O	[N]=CO + hydroxyl radical, [OH]	2.903
O-H	[O]C=NO + hydrogen atom, [H]	3.680
O-H	[O]N=CO + hydrogen atom, [H]	4.034
C-O	hydroxyl radical, [OH] + [CH]=NO	4.832
C-H	O[C]=NO + hydrogen atom, [H]	4.940

### OCCC=NO

bond	radicals formed	bond dissociation enthalpy (eV)
N-O	[N]=CCCO + hydroxyl radical, [OH]	2.683
C-C	[CH2]O + [CH2]C=NO	3.202
O-H	[O]N=CCCO + hydrogen atom, [H]	3.727
C-H	OC[CH]C=NO + hydrogen atom, [H]	3.779
C-H	O[CH]CC=NO + hydrogen atom, [H]	4.108
C-O	hydroxyl radical, [OH] + [CH2]CC=NO	4.170
C-C	[CH2]CO + [CH]=NO	4.287
C-H	OCC[C]=NO + hydrogen atom, [H]	4.506
O-H	[O]CCC=NO + hydrogen atom, [H]	4.644

### ON=CC1CC1

bond	radicals formed	bond dissociation enthalpy (eV)
N-O	hydroxyl radical, [OH] + [N]=CC1CC1	2.683
O-H	[O]N=CC1CC1 + hydrogen atom, [H]	3.675
C-H	ON=C[C]1CC1 + hydrogen atom, [H]	4.199
C-H	ON=[C]C1CC1 + hydrogen atom, [H]	4.519
C-C	[CH]=NO + [CH]1CC1	4.640
C-H	ON=CC1[CH]C1 + hydrogen atom, [H]	4.725